Bond strengths, calculated (isolated molecules, 298.15 K, from a machine-learned potential, ±0.4 kcal/mol)

Oc1c[nH]c(Cl)n1

{"bond": "C-H", "radicals_formed": "Oc1[c][nH]c(Cl)n1 + hydrogen atom ([H])", "bond_dissociation_enthalpy_kcal_per_mol": 117.5}
{"bond": "C-O", "radicals_formed": "hydroxyl radical ([OH]) + Clc1n[c]c[nH]1", "bond_dissociation_enthalpy_kcal_per_mol": 117.4}
{"bond": "C-Cl", "radicals_formed": "Oc1c[nH][c]n1 + chlorine atom ([Cl])", "bond_dissociation_enthalpy_kcal_per_mol": 99.4}
{"bond": "N-H", "radicals_formed": "OC1=C[N]C(Cl)=N1 + hydrogen atom ([H])", "bond_dissociation_enthalpy_kcal_per_mol": 83.4}
{"bond": "O-H", "radicals_formed": "[O]c1c[nH]c(Cl)n1 + hydrogen atom ([H])", "bond_dissociation_enthalpy_kcal_per_mol": 82.1}

Oc1c[nH]c(F)n1

{"bond": "C-F", "radicals_formed": "Oc1c[nH][c]n1 + fluorine atom ([F])", "bond_dissociation_enthalpy_kcal_per_mol": 129.6}
{"bond": "C-O", "radicals_formed": "hydroxyl radical ([OH]) + Fc1n[c]c[nH]1", "bond_dissociation_enthalpy_kcal_per_mol": 117.5}
{"bond": "C-H", "radicals_formed": "Oc1[c][nH]c(F)n1 + hydrogen atom ([H])", "bond_dissociation_enthalpy_kcal_per_mol": 117.0}
{"bond": "N-H", "radicals_formed": "OC1=C[N]C(F)=N1 + hydrogen atom ([H])", "bond_dissociation_enthalpy_kcal_per_mol": 80.8}
{"bond": "O-H", "radicals_formed": "[O]c1c[nH]c(F)n1 + hydrogen atom ([H])", "bond_dissociation_enthalpy_kcal_per_mol": 80.5}

Oc1c[nH]c(O)n1

{"bond": "C-O", "radicals_formed": "Oc1c[nH][c]n1 + hydroxyl radical ([OH])", "bond_dissociation_enthalpy_kcal_per_mol": 119.4}
{"bond": "C-O", "radicals_formed": "hydroxyl radical ([OH]) + Oc1n[c]c[nH]1", "bond_dissociation_enthalpy_kcal_per_mol": 117.1}
{"bond": "C-H", "radicals_formed": "Oc1[c][nH]c(O)n1 + hydrogen atom ([H])", "bond_dissociation_enthalpy_kcal_per_mol": 113.8}
{"bond": "N-H", "radicals_formed": "OC1=C[N]C(O)=N1 + hydrogen atom ([H])", "bond_dissociation_enthalpy_kcal_per_mol": 78.8}
{"bond": "O-H", "radicals_formed": "[O]c1c[nH]c(O)n1 + hydrogen atom ([H])", "bond_dissociation_enthalpy_kcal_per_mol": 77.7}
{"bond": "O-H", "radicals_formed": "[O]c1nc(O)c[nH]1 + hydrogen atom ([H])", "bond_dissociation_enthalpy_kcal_per_mol": 70.9}

Oc1c[nH]c(S)n1

{"bond": "C-O", "radicals_formed": "hydroxyl radical ([OH]) + Sc1n[c]c[nH]1", "bond_dissociation_enthalpy_kcal_per_mol": 117.5}
{"bond": "C-H", "radicals_formed": "Oc1[c][nH]c(S)n1 + hydrogen atom ([H])", "bond_dissociation_enthalpy_kcal_per_mol": 115.3}
{"bond": "C-S", "radicals_formed": "Oc1c[nH][c]n1 + sulfanyl radical ([SH])", "bond_dissociation_enthalpy_kcal_per_mol": 92.4}
{"bond": "O-H", "radicals_formed": "[O]c1c[nH]c(S)n1 + hydrogen atom ([H])", "bond_dissociation_enthalpy_kcal_per_mol": 80.9}
{"bond": "N-H", "radicals_formed": "OC1=C[N]C(S)=N1 + hydrogen atom ([H])", "bond_dissociation_enthalpy_kcal_per_mol": 79.7}
{"bond": "S-H", "radicals_formed": "Oc1c[nH]c([S])n1 + hydrogen atom ([H])", "bond_dissociation_enthalpy_kcal_per_mol": 72.1}